Calculated enthalpies of homolysis (isolated molecules, 298.15 K, some bonds left out, from a machine-learned potential, ±2 kJ/mol)

C=CC(CC1CCC1)N=O:

{"bond": "C-H", "radicals_formed": "[CH]=CC(CC1CCC1)N=O + [H]", "enthalpy_of_homolysis_kj_per_mol": 466}
{"bond": "C-H", "radicals_formed": "C=[C]C(CC1CCC1)N=O + [H]", "enthalpy_of_homolysis_kj_per_mol": 447}
{"bond": "C-H", "radicals_formed": "C=CC(CC1[CH]CC1)N=O + [H]", "enthalpy_of_homolysis_kj_per_mol": 421}
{"bond": "C-H", "radicals_formed": "C=CC(CC1C[CH]C1)N=O + [H]", "enthalpy_of_homolysis_kj_per_mol": 419}
{"bond": "C-H", "radicals_formed": "C=CC(C[C]1CCC1)N=O + [H]", "enthalpy_of_homolysis_kj_per_mol": 413}
{"bond": "C-C", "radicals_formed": "[CH]=C + O=N[CH]CC1CCC1", "enthalpy_of_homolysis_kj_per_mol": 293}
{"bond": "C-H", "radicals_formed": "C=C[C](CC1CCC1)N=O + [H]", "enthalpy_of_homolysis_kj_per_mol": 266}
{"bond": "C-C", "radicals_formed": "C=C[CH]N=O + [CH2]C1CCC1", "enthalpy_of_homolysis_kj_per_mol": 229}
{"bond": "C-N", "radicals_formed": "C=C[CH]CC1CCC1 + [N]=O", "enthalpy_of_homolysis_kj_per_mol": 109}

NCN1CC(S)CC1=O:

{"bond": "N-H", "radicals_formed": "[NH]CN1CC(S)CC1=O + [H]", "enthalpy_of_homolysis_kj_per_mol": 424}
{"bond": "C-H", "radicals_formed": "NCN1CC(S)[CH]C1=O + [H]", "enthalpy_of_homolysis_kj_per_mol": 396}
{"bond": "C-H", "radicals_formed": "NCN1C[C](S)CC1=O + [H]", "enthalpy_of_homolysis_kj_per_mol": 387}
{"bond": "C-N", "radicals_formed": "[CH2]N + O=C1CC(S)C[N]1", "enthalpy_of_homolysis_kj_per_mol": 380}
{"bond": "C-H", "radicals_formed": "NCN1[CH]C(S)CC1=O + [H]", "enthalpy_of_homolysis_kj_per_mol": 380}
{"bond": "C-H", "radicals_formed": "N[CH]N1CC(S)CC1=O + [H]", "enthalpy_of_homolysis_kj_per_mol": 378}
{"bond": "S-H", "radicals_formed": "NCN1CC([S])CC1=O + [H]", "enthalpy_of_homolysis_kj_per_mol": 366}
{"bond": "C-N", "radicals_formed": "[NH2] + [CH2]N1CC(S)CC1=O", "enthalpy_of_homolysis_kj_per_mol": 341}
{"bond": "C-S", "radicals_formed": "NCN1C[CH]CC1=O + [SH]", "enthalpy_of_homolysis_kj_per_mol": 302}